Reaction enthalpies from bond strengths, computed (isolated molecules, 298.15 K, bond dissociation enthalpies in kJ/mol, ±2 kJ/mol)

CNc1nocc1Cl + chloromethane (CCl) → methane (C) + ClCNc1nocc1Cl: ΔH -18 kJ/mol
  broken: H-C in CNc1nocc1Cl 391, C-Cl in chloromethane (CCl) 350
  formed: H-C in methane (C) 438, C-Cl in ClCNc1nocc1Cl 321